Conformers (calculated, isolated molecules, atoms numbered as in the SMILES, hydrogens last, machine-learned potential, ±0.4 kJ/mol)

CC(=O)N[C@@H]1C[C@H]1CCO:

| conformer | shape | energy above the lowest (kJ/mol) |
| --- | --- | --- |
| 1 | C1-C2-N4-C5 180°; C2-N4-C5-C6 140°; C6-C7-C8-C9 153°; C7-C8-C9-O10 -66°; C8-C9-O10-H23 77°; hydrogen bond O10-H···O3 1.87 Å | 0.00 |
| 2 | C1-C2-N4-C5 179°; C2-N4-C5-C6 132°; C6-C7-C8-C9 142°; C7-C8-C9-O10 55°; C8-C9-O10-H23 -83°; hydrogen bond O10-H···O3 1.90 Å | 4.34 |
| 3 | C1-C2-N4-C5 175°; C2-N4-C5-C6 134°; C6-C7-C8-C9 143°; C7-C8-C9-O10 55°; C8-C9-O10-H23 -84°; hydrogen bond O10-H···O3 1.92 Å | 4.43 |
| 4 | C1-C2-N4-C5 173°; C2-N4-C5-C6 142°; C6-C7-C8-C9 -88°; C7-C8-C9-O10 63°; C8-C9-O10-H23 -56° | 24.76 |
| 5 | C1-C2-N4-C5 175°; C2-N4-C5-C6 142°; C6-C7-C8-C9 153°; C7-C8-C9-O10 -177°; C8-C9-O10-H23 -65° | 25.17 |

C#C[C@@H]1C=CCC[C@H]1CCl:

| conformer | shape | energy above the lowest (kJ/mol) |
| --- | --- | --- |
| 1 | C7-C8-C9-Cl10 60° | 0.00 |
| 2 | C7-C8-C9-Cl10 -172° | 16.05 |

C1CS[C@@H]2SCNC[C@@H]2C1:

| conformer | shape | energy above the lowest (kJ/mol) |
| --- | --- | --- |
| 1 | differs in other angles | 0.00 |
| 2 | differs in other angles | 21.79 |
| 3 | differs in other angles | 24.10 |
| 4 | differs in other angles | 31.08 |
| 5 | differs in other angles | 31.24 |

ON[C@@H]1Sc2snnc2C[C@@H]1CNc1nnc2ncnnc2n1:

| conformer | shape | energy above the lowest (kJ/mol) |
| --- | --- | --- |
| 1 | H24-O1-N2-C3 120°; O1-N2-C3-S4 -72°; C10-C11-C12-N13 -177°; C11-C12-N13-C14 97°; C12-N13-C14-N15 -178°; hydrogen bond N2-H···N23 2.21 Å | 0.00 |
| 2 | H24-O1-N2-C3 -129°; O1-N2-C3-S4 -61°; C10-C11-C12-N13 -62°; C11-C12-N13-C14 158°; C12-N13-C14-N15 175° | 2.98 |
| 3 | H24-O1-N2-C3 -106°; O1-N2-C3-S4 -171°; C10-C11-C12-N13 78°; C11-C12-N13-C14 76°; C12-N13-C14-N15 -2°; hydrogen bond O1-H···N15 2.19 Å | 9.26 |
| 4 | H24-O1-N2-C3 -128°; O1-N2-C3-S4 -162°; C10-C11-C12-N13 178°; C11-C12-N13-C14 -167°; C12-N13-C14-N15 -173° | 12.01 |

N[C@@H](CCO)C(F)(F)F:

| conformer | shape | energy above the lowest (kJ/mol) |
| --- | --- | --- |
| 1 | H10-N1-C2-C3 -60°; N1-C2-C3-C4 -44°; C2-C3-C4-O5 -46°; C3-C4-O5-H17 76°; N1-C2-C6-F7 57° | 0.00 |
| 2 | H10-N1-C2-C3 173°; N1-C2-C3-C4 -72°; C2-C3-C4-O5 65°; C3-C4-O5-H17 68°; N1-C2-C6-F7 54°; hydrogen bond N1-H···O5 2.16 Å | 6.51 |
| 3 | H10-N1-C2-C3 52°; N1-C2-C3-C4 -82°; C2-C3-C4-O5 61°; C3-C4-O5-H17 177°; N1-C2-C6-F7 -67°; hydrogen bond N1-H···O5 2.16 Å | 6.53 |
| 4 | H10-N1-C2-C3 178°; N1-C2-C3-C4 -64°; C2-C3-C4-O5 178°; C3-C4-O5-H17 65°; N1-C2-C6-F7 -62° | 7.06 |
| 5 | H10-N1-C2-C3 56°; N1-C2-C3-C4 57°; C2-C3-C4-O5 -64°; C3-C4-O5-H17 56°; N1-C2-C6-F7 -180°; hydrogen bond O5-H···N1 2.10 Å | 7.25 |

17
N[C@@H](CCO)C(F)(F)F conformer 1, 0.00 kJ/mol
N 0.1087 -1.4000 0.5064
C -0.2859 -0.3593 -0.4287
C 0.2408 1.0040 0.0072
C 0.0352 1.2317 1.5011
O -1.2673 0.8805 1.9272
C 0.1377 -0.6702 -1.8524
F -0.3641 -1.8458 -2.2587
F 1.4695 -0.7544 -1.9750
F -0.2860 0.2604 -2.7118
H 1.1174 -1.4584 0.5689
H -0.2249 -2.3031 0.1967
H -1.3755 -0.3241 -0.4499
H 1.3065 1.0846 -0.2203
H -0.2761 1.7727 -0.5649
H 0.7815 0.6745 2.0701
H 0.1651 2.2877 1.7283
H -1.2826 -0.0808 1.9559

17
N[C@@H](CCO)C(F)(F)F conformer 2, 6.51 kJ/mol
N -1.3034 0.2827 0.9061
C -0.0852 -0.4372 0.5810
C 0.6898 0.2644 -0.5266
C 0.0402 0.1370 -1.8941
O -1.2288 0.7763 -1.9852
C 0.7622 -0.5191 1.8364
F 0.0646 -1.0478 2.8519
F 1.2149 0.6674 2.2393
F 1.8298 -1.3076 1.6411
H -1.8678 -0.2456 1.5570
H -1.8378 0.4242 0.0597
H -0.2495 -1.4827 0.2870
H 0.8039 1.3174 -0.2618
H 1.6894 -0.1691 -0.5910
H 0.7162 0.5274 -2.6579
H -0.1474 -0.9111 -2.1247
H -1.0909 1.7234 -1.9182

17
N[C@@H](CCO)C(F)(F)F conformer 3, 6.53 kJ/mol
N 1.3297 -0.3718 -0.9514
C 0.0458 -0.6377 -0.3288
C -0.6266 0.6594 0.1094
C -0.1207 1.1743 1.4387
O 1.2726 1.4518 1.3266
C -0.8258 -1.3576 -1.3394
F -1.1628 -0.5933 -2.3768
F -0.2058 -2.4429 -1.8239
F -1.9657 -1.7801 -0.7695
H 1.8751 0.2191 -0.3394
H 1.8391 -1.2318 -1.1014
H 0.0962 -1.3193 0.5312
H -0.4685 1.4094 -0.6654
H -1.7004 0.4969 0.2085
H -0.6678 2.0804 1.7072
H -0.2946 0.4256 2.2174
H 1.5801 1.8175 2.1568

17
N[C@@H](CCO)C(F)(F)F conformer 4, 7.06 kJ/mol
N 0.3411 -1.7138 -0.2243
C 0.5983 -0.2967 -0.3867
C -0.4405 0.5220 0.3678
C -1.8358 0.3241 -0.2005
O -2.8105 1.0513 0.5275
C 2.0034 0.0923 0.0454
F 2.2094 -0.1436 1.3475
F 2.9262 -0.6060 -0.6308
F 2.2538 1.3887 -0.1718
H 1.0073 -2.2688 -0.7434
H 0.4171 -1.9751 0.7505
H 0.5493 -0.0585 -1.4519
H -0.4388 0.2345 1.4208
H -0.1740 1.5792 0.3190
H -1.8498 0.6035 -1.2590
H -2.1241 -0.7202 -0.1321
H -2.6323 1.9872 0.4218

C=CCc1ccccn1:

| conformer | shape | energy above the lowest (kJ/mol) |
| --- | --- | --- |
| 1 | C1-C2-C3-C4 -121°; C2-C3-C4-C5 75° | 0.00 |
| 2 | C1-C2-C3-C4 1°; C2-C3-C4-C5 82° | 1.53 |

18
C=CCc1ccccn1 conformer 1, 0.00 kJ/mol
C -3.0398 -0.8929 0.3993
C -2.0283 -0.7109 -0.4478
C -0.6819 -1.3567 -0.3049
C 0.4158 -0.3289 -0.2018
C 0.6012 0.3974 0.9760
C 1.6088 1.3458 1.0327
C 2.3977 1.5466 -0.0940
C 2.1345 0.7855 -1.2229
N 1.1682 -0.1368 -1.2891
H -2.9406 -1.5462 1.2566
H -3.9913 -0.4023 0.2549
H -2.1523 -0.0509 -1.2990
H -0.6808 -1.9960 0.5793
H -0.4673 -1.9731 -1.1775
H -0.0428 0.2151 1.8250
H 1.7775 1.9172 1.9344
H 3.1966 2.2730 -0.1003
H 2.7250 0.9138 -2.1207

18
C=CCc1ccccn1 conformer 2, 1.53 kJ/mol
C -1.2079 -1.9508 1.0243
C -0.3970 -2.3688 0.0544
C 0.4430 -1.4906 -0.8336
C 0.3316 -0.0255 -0.5280
C 1.0745 0.5493 0.5043
C 0.9243 1.9001 0.7754
C 0.0363 2.6385 0.0029
C -0.6573 1.9835 -1.0049
N -0.5248 0.6809 -1.2735
H -1.7828 -2.6570 1.6054
H -1.3264 -0.9013 1.2567
H -0.3210 -3.4319 -0.1451
H 0.1426 -1.6446 -1.8708
H 1.4866 -1.8061 -0.7534
H 1.7541 -0.0637 1.0801
H 1.4901 2.3684 1.5685
H -0.1126 3.6950 0.1701
H -1.3533 2.5246 -1.6329